Electron affinities of radicals, calculated (gas phase, 298.15 K, from a machine-learned potential, ±2 kJ/mol):

radical	anion	electron affinity (kJ/mol)
[CH2]S(=O)(=O)C=C(O)CC	[CH2-]S(=O)(=O)C=C(O)CC	230.6
CCC([O])=CS(C)(=O)=O	CCC([O-])=CS(C)(=O)=O	308.9